## Electron affinities of radicals (computed, isolated molecules, 298.15 K, machine-learned potential, ±2 kJ/mol)

| radical | anion | electron affinity (kJ/mol) |
| --- | --- | --- |
| CCc1ccc2c(c1)[N]C=C2SC | CCc1ccc2c(SC)c[n-]c2c1 | 233 |
| CN(C)C1=C[N]c2cc(Br)ccc21 | CN(C)c1c[n-]c2cc(Br)ccc12 | 211 |
| CN(C)C1=C[N]c2cc(C(N)=O)ccc21 | CN(C)c1c[n-]c2cc(C(N)=O)ccc12 | 215 |
| CN(C)c1c[nH]c2cc(C([NH])=O)ccc12 | CN(C)c1c[nH]c2cc(C([NH-])=O)ccc12 | 283 |